Heats of reaction (calculated, gas phase, 298.15 K, ±0.3 to 0.7 kcal/mol)

reaction: type | ΔH (kcal/mol) | ΔG (kcal/mol) | log10 K
chloroethane, CCCl + water, O = ethanol, CCO + hydrogen chloride, Cl: exchange of chlorine for hydroxyl | 6.4 | 6.9 | -5.0
chloroethane, CCCl + chlorine, ClCl = ClCCCl + hydrogen chloride, Cl: chlorination of a saturated carbon | -27.3 | -26.6 | 19.5
chloroethane, CCCl + methane, C = ethane, CC + chloromethane, CCl: exchange of groups with methane | 4.7 | 4.6 | -3.4
chloroethane, CCCl + chlorine, ClCl = CC(Cl)Cl + hydrogen chloride, Cl: chlorination of a saturated carbon | -27.4 | -26.9 | 19.7
chloroethane, CCCl = ethylene, C=C + hydrogen chloride, Cl: loss of hydrogen chloride | 17.1 | 7.8 | -5.7
CCOc1cnccn1 + chlorine, ClCl = CCOc1cncc(Cl)n1 + hydrogen chloride, Cl: chlorination of the aromatic ring | -30.0 | -29.6 | 21.7
CCOc1cnccn1 + chlorine, ClCl = CCOc1cnc(Cl)cn1 + hydrogen chloride, Cl: chlorination of the aromatic ring | -29.1 | -28.6 | 20.9
CCOc1cnccn1 + chlorine, ClCl = ClCCOc1cnccn1 + hydrogen chloride, Cl: chlorination of a saturated carbon | -26.7 | -26.1 | 19.1
CCOc1cnccn1 + methane, C = ethane, CC + COc1cnccn1: exchange of groups with methane | 5.8 | 5.1 | -3.7
CCOc1cnccn1 + nitric acid, O[N+](=O)[O-] = CCOc1nccnc1[N+](=O)[O-] + water, O: nitration of the aromatic ring with nitric acid | -23.5 | -22.6 | 16.6
CCOc1cnccn1 + nitric acid, O[N+](=O)[O-] = CCOc1cnc([N+](=O)[O-])cn1 + water, O: nitration of the aromatic ring with nitric acid | -27.5 | -26.2 | 19.2
CCOc1cnccn1 + chlorine, ClCl = CC(Cl)Oc1cnccn1 + hydrogen chloride, Cl: chlorination of a saturated carbon | -31.3 | -30.5 | 22.3
O=[N+]([O-])C=CCS + chlorine, ClCl = O=[N+]([O-])C=CC(S)Cl + hydrogen chloride, Cl: chlorination of a saturated carbon | -25.3 | -24.7 | 18.1
O=[N+]([O-])C=CCS + water, O = O=[N+]([O-])CC(O)CS: addition of water to the C=C bond | -13.5 | -1.5 | 1.1
O=[N+]([O-])C=CCS + 3 hydrogen, [H][H] = NC=CCS + 2 water, O: reduction of the nitro group with hydrogen | -110.4 | -106.8 | 78.3
O=[N+]([O-])C=CCS + hydrogen chloride, Cl = O=[N+]([O-])C(Cl)CCS: addition of hydrogen chloride to the C=C bond | -12.1 | -0.9 | 0.6
O=[N+]([O-])C=CCS + hydrogen, [H][H] = O=[N+]([O-])CCCS: hydrogenation of the C=C bond | -31.3 | -22.1 | 16.2
O=[N+]([O-])C=CCS + hydrogen chloride, Cl = O=[N+]([O-])CC(Cl)CS: addition of hydrogen chloride to the C=C bond | -15.2 | -4.0 | 3.0
O=[N+]([O-])C=CCS + water, O = O=[N+]([O-])C(O)CCS: addition of water to the C=C bond | -15.0 | -3.1 | 2.3
O=[N+]([O-])C=CCS + 1,3-butadiene, C=CC=C = O=[N+]([O-])C1CC=CCC1CS: Diels-Alder reaction with 1,3-butadiene | -44.1 | -28.7 | 21.0
CC(=O)NC=CP + methane, C = ethane, CC + O=CNC=CP: exchange of groups with methane | 9.3 | 9.1 | -6.7
CC(=O)NC=CP + hydrogen chloride, Cl = CC(=O)NC(Cl)CP: addition of hydrogen chloride to the C=C bond | -11.2 | -0.8 | 0.6
CC(=O)NC=CP + chlorine, ClCl = O=C(CCl)NC=CP + hydrogen chloride, Cl: chlorination of a saturated carbon | -26.2 | -25.2 | 18.5
CC(=O)NC=CP + water, O = CC(=O)NCC(O)P: addition of water to the C=C bond | -4.3 | 7.6 | -5.6
CC(=O)NC=CP + hydrogen, [H][H] = CC(=O)NCCP: hydrogenation of the C=C bond | -24.4 | -16.1 | 11.8
CC(=O)NC=CP + bromine, BrBr = CC(=O)NC(Br)C(P)Br: addition of bromine to the C=C bond | -23.1 | -11.6 | 8.5
CC(=O)NC=CP + water, O = acetic acid, CC(=O)O + NC=CP: hydrolysis of the C(=O)-N bond | 3.3 | 2.2 | -1.6
CC(=O)NC=CP + 1,3-butadiene, C=CC=C = CC(=O)NC1CC=CCC1P: Diels-Alder reaction with 1,3-butadiene | -35.1 | -20.1 | 14.7